## Reaction enthalpies from bond strengths (computed, isolated molecules, 298.15 K, bond dissociation enthalpies in kJ/mol, machine-learned potential, ±2 kJ/mol)

O=CC1C=CC=C1 + CCl → CC(=O)C1C=CC=C1 + Cl; broken C-H in O=CC1C=CC=C1 380.3, C-Cl in CCl 349.7; formed C-C in CC(=O)C1C=CC=C1 358.6, H-Cl in Cl 431.1; ΔH 730.0 - 789.7 = -59.7 kJ/mol